**Computed tautomers (gas phase, 298.15 K, from a machine-learned potential, ±0.018 eV)**

tautomer A: tautomer B; ΔH (A to B) (eV); ΔG (A to B) (eV)
CC(O)=NC1C2C(C)C12: CC(=O)NC1C2C(C)C12; -0.433; -0.456
C=C(O)NC1C2C(C)C12: CC(=O)NC1C2C(C)C12; -1.000; -1.041